Distorted molecules: calculated positions (Å) and forces (eV/Å, ±0.009); atoms in the order of the SMILES, hydrogens last

C[Si](C)(C)C/C(O)=C/Cl

Energy above the relaxed shape: 1.407 eV

22
positions, forces
C 1.148 -1.629 0.724 -1.411 -2.799 -0.650
Si -0.190 -0.357 0.829 0.365 -0.157 -0.472
C -1.679 -0.974 -0.100 0.583 3.106 -0.830
C -0.578 0.039 2.565 -0.606 0.729 0.185
C 0.453 1.234 0.075 -4.631 -1.883 -3.948
C 0.674 1.044 -1.431 -0.081 1.426 1.015
O 1.770 0.404 -1.737 3.064 -2.168 -3.763
C -0.037 1.595 -2.400 -3.586 1.745 -0.106
Cl 0.331 1.338 -4.049 0.414 -0.246 -0.697
H 2.003 -1.323 1.281 0.905 0.120 0.093
H 0.751 -2.620 1.229 0.751 1.800 -0.885
H 1.370 -1.915 -0.363 0.000 0.565 1.619
H -2.143 -1.766 0.333 -1.051 -2.628 1.229
H -1.410 -1.178 -1.122 0.048 -0.256 -0.396
H -2.460 -0.195 -0.128 0.311 -0.024 -0.091
H -0.930 -0.827 3.063 -0.517 -0.934 0.589
H 0.245 0.398 3.144 0.779 0.256 0.208
H -1.353 0.807 2.643 -0.050 -0.098 -0.080
H 1.236 1.599 0.542 4.090 1.683 2.076
H -0.355 1.964 0.129 -0.065 0.105 0.234
H 1.936 0.309 -2.838 -1.141 0.671 4.322
H -1.019 2.178 -2.315 1.828 -1.013 0.347

O=C(/C=C(\O)[N+](=O)[O-])Cc1ccccc1

Energy above the relaxed shape: 1.949 eV

24
positions, forces
O 1.502 0.239 -2.324 -0.100 -0.719 0.865
C 1.310 -0.069 -1.147 -0.536 0.052 1.434
C 0.907 -1.449 -0.634 1.707 5.384 -0.460
C 0.747 -2.268 -1.575 -1.726 -5.783 -5.751
O 0.818 -2.189 -2.912 1.047 1.925 0.980
N 0.248 -3.710 -1.252 0.228 0.835 0.757
O 0.108 -3.828 -0.012 -0.202 -1.171 -1.986
O 0.049 -4.516 -2.171 0.272 1.240 2.034
C 1.393 0.975 -0.019 6.536 1.130 -3.671
C 0.214 1.298 0.602 -3.071 -0.798 4.397
C -0.077 0.880 1.932 2.688 -1.309 1.367
C -1.276 1.137 2.555 0.957 -0.277 -1.124
C -2.267 1.786 1.806 -0.255 -0.449 2.423
C -2.089 2.212 0.556 4.430 -1.204 -1.032
C -0.763 1.943 -0.009 -3.909 2.589 -2.728
H 0.701 -1.683 0.336 -0.270 -0.265 2.341
H 1.193 -1.243 -3.106 -0.758 -1.455 0.492
H 2.207 0.660 0.674 -0.655 -0.051 -0.291
H 1.859 1.931 -0.554 -0.930 -1.830 0.973
H 0.812 0.346 2.516 -2.104 1.095 -1.190
H -1.425 0.799 3.560 -0.245 0.077 0.286
H -3.123 1.992 2.376 -1.457 0.304 0.208
H -2.777 2.720 -0.011 -1.537 1.060 -1.055
H -0.591 2.333 -1.038 -0.110 -0.381 0.730

CC(=O)Oc1ccc(CO)[nH]1

Energy above the relaxed shape: 10.466 eV

20
positions, forces
C -3.372 -1.799 -0.840 1.057 9.423 -3.255
C -1.772 -0.971 -0.935 -12.500 -7.272 12.853
O -1.491 -0.731 -1.938 7.516 5.147 -13.778
O -1.466 -1.010 0.351 4.319 2.493 -0.335
C -0.156 -0.325 0.651 -5.794 -2.135 5.834
C 0.118 -0.162 2.045 7.067 3.918 -10.355
C 1.526 0.534 1.734 -0.228 -0.175 -1.358
C 1.736 0.682 0.172 -4.281 -1.872 10.164
C 2.865 1.306 -0.329 -6.209 3.256 -3.445
O 2.309 2.389 -1.103 1.518 -0.122 -2.242
N 0.459 0.333 -0.292 11.370 0.689 21.251
H -3.670 -1.963 -1.792 -0.451 -0.483 -3.369
H -4.074 -1.103 -0.520 -1.060 0.495 2.028
H -3.038 -2.576 -0.515 2.366 -8.880 5.141
H -0.087 -0.427 2.950 -1.977 -2.027 4.707
H 2.288 0.876 2.596 -1.711 -0.917 -2.424
H 3.523 1.569 0.303 4.254 2.043 5.081
H 3.292 0.686 -0.932 2.872 -3.167 -4.515
H 1.933 3.108 -0.628 -0.159 0.289 1.198
H 0.185 0.303 -1.010 -7.969 -0.700 -23.177

CC(=O)Cc1ccc(CCl)[nH]1

Energy above the relaxed shape: 0.778 eV

21
positions, forces
C -0.797 -1.374 -2.725 -0.822 2.634 -3.097
C -0.578 0.080 -2.167 1.571 -5.445 -0.808
O -1.474 0.810 -2.060 -3.255 3.324 0.324
C 0.768 0.355 -1.652 1.636 0.124 -0.202
C 0.791 0.203 -0.181 1.092 -1.196 1.204
C 1.679 -0.534 0.667 -3.104 2.324 -0.485
C 1.144 -0.301 1.991 2.880 -1.920 -0.208
C 0.083 0.479 1.929 -3.457 2.147 -0.698
C -0.884 1.002 2.966 2.682 -0.814 1.990
Cl -2.472 0.264 2.900 -0.594 -0.071 -0.203
N -0.171 0.791 0.591 1.350 -0.722 1.036
H -0.438 -2.126 -2.113 0.640 -1.379 1.415
H -1.871 -1.500 -3.022 0.980 0.032 0.600
H -0.214 -1.422 -3.702 -0.520 -0.035 1.113
H 1.546 -0.286 -2.094 -0.413 0.083 0.135
H 0.996 1.363 -1.942 0.262 0.713 -0.015
H 2.519 -1.075 0.334 0.681 -0.471 -0.070
H 1.571 -0.709 2.886 -0.010 -0.012 0.247
H -0.948 2.088 2.975 -0.324 -0.090 -0.291
H -0.427 0.716 3.992 -0.824 0.470 -1.622
H -0.977 1.268 0.263 -0.453 0.305 -0.365